Reaction enthalpies from bond strengths, computed (gas phase, 298.15 K, bond dissociation enthalpies in kJ/mol, from a machine-learned potential, ±2 kJ/mol):

CC(C)(F)C[N+](=O)[O-] + ClCl → CC(C)(F)C(Cl)[N+](=O)[O-] + Cl; broken C-H in CC(C)(F)C[N+](=O)[O-] 414, Cl-Cl in ClCl 242; formed C-Cl in CC(C)(F)C(Cl)[N+](=O)[O-] 323, H-Cl in Cl 431; ΔH 656 - 754 = -98 kJ/mol

C=CCCCOO + Br → C=CCBr + CCOO; broken C-C in C=CCCCOO 315, Br-H in Br 365; formed C-Br in C=CCBr 235, C-H in CCOO 429; ΔH 680 - 664 = 16 kJ/mol

N#CC=CC(N)O + BrBr → N#CC=CBr + NC(O)Br; broken C-C in N#CC=CC(N)O 419, Br-Br in BrBr 192; formed C-Br in N#CC=CBr 338, C-Br in NC(O)Br 293; ΔH 611 - 631 = -20 kJ/mol